## Conformers of Clc1ccc(CCc2cccs2)cc1, calculated (gas phase, atoms numbered as in the SMILES, hydrogens last, ±0.1 kcal/mol)

conformer: shape, ΔE (kcal/mol)
1: C4-C5-C6-C7 -94°; C5-C6-C7-C8 61°; C6-C7-C8-C9 -96°, 0.00
2: C4-C5-C6-C7 83°; C5-C6-C7-C8 61°; C6-C7-C8-C9 75°, 0.44
3: C4-C5-C6-C7 84°; C5-C6-C7-C8 62°; C6-C7-C8-C9 78°, 0.45
4: C4-C5-C6-C7 -92°; C5-C6-C7-C8 179°; C6-C7-C8-C9 106°, 0.92
5: C4-C5-C6-C7 90°; C5-C6-C7-C8 -178°; C6-C7-C8-C9 99°, 0.93